Heats of reaction (calculated, gas phase, 298.15 K, ±3 kJ/mol)

reaction	ΔH (kJ/mol)	Gibbs energy of reaction (kJ/mol)
C=CCOC(=O)CC(C)(C)C + O = CC(O)COC(=O)CC(C)(C)C	-62	-11
C=CCOC(=O)CC(C)=O + [H][H] = C=CCOC(=O)CC(C)O	-76	-36
C=CCOC(=O)CC=C + Br = C=CCC(=O)OCC(C)Br	-84	-38
C=CCOC(=O)COO + O = C=CCO + O=C(O)COO	17	12